Calculated proton affinities (isolated molecules, 298.15 K, machine-learned potential, ±0.02 eV)

**C=Cc1cc(C(C)C)nc(N)n1**

| ion formed | atom | proton affinity (eV) |
| --- | --- | --- |
| C=Cc1cc(C(C)C)[nH+]c(N)n1 | N | 9.905 |
| C=Cc1cc(C(C)C)nc(N)[nH+]1 | N | 9.830 |
| C=Cc1cc(C(C)C)nc([NH3+])n1 | N | 9.106 |

**C=Cc1cc(C=C)nc(C(=O)OC)n1**

| ion formed | atom | proton affinity (eV) |
| --- | --- | --- |
| C=Cc1cc(C=C)[nH+]c(C(=O)OC)n1 | N | 9.844 |
| C=Cc1cc(C=C)nc(C(=[OH+])OC)n1 | O | 9.237 |

**C=Cc1cc(CC)nc(O)n1**

| ion formed | atom | proton affinity (eV) |
| --- | --- | --- |
| C=Cc1cc(CC)[nH+]c(O)n1 | N | 9.754 |
| C=Cc1cc(CC)nc(O)[nH+]1 | N | 9.676 |
| C=Cc1cc(CC)nc([OH2+])n1 | O | 7.889 |

**C=Cc1cc(CO)nc(C2CC2)n1**

| ion formed | atom | proton affinity (eV) |
| --- | --- | --- |
| C=Cc1cc(CO)[nH+]c(C2CC2)n1 | N | 9.888 |
| C=Cc1cc(CO)nc(C2CC2)[nH+]1 | N | 9.724 |

**C=Cc1cc(N(C)C)nc([N+](=O)[O-])n1**

| ion formed | atom | proton affinity (eV) |
| --- | --- | --- |
| C=Cc1cc(N(C)C)nc([N+](=O)[O-])[nH+]1 | N | 9.758 |
| C=Cc1cc(N(C)C)[nH+]c([N+](=O)[O-])n1 | N | 9.507 |
| C=Cc1cc([NH+](C)C)nc([N+](=O)[O-])n1 | N | 8.882 |

**C=Cc1cc(N)nc(C(=O)OC)n1**

| ion formed | atom | proton affinity (eV) |
| --- | --- | --- |
| C=Cc1cc(N)nc(C(=O)OC)[nH+]1 | N | 10.144 |
| C=Cc1cc(N)[nH+]c(C(=O)OC)n1 | N | 9.907 |
| C=Cc1cc(N)nc(C(=[OH+])OC)n1 | O | 9.396 |
| C=Cc1cc([NH3+])nc(C(=O)OC)n1 | N | 8.684 |

**C=Cc1cc(N)nc(C=C)n1**

| ion formed | atom | proton affinity (eV) |
| --- | --- | --- |
| C=Cc1cc(N)nc(C=C)[nH+]1 | N | 10.103 |
| C=Cc1cc(N)[nH+]c(C=C)n1 | N | 9.801 |
| C=Cc1cc([NH3+])nc(C=C)n1 | N | 8.818 |

**C=Cc1cc(NC(C)=O)nc(N(C)C)n1**

| ion formed | atom | proton affinity (eV) |
| --- | --- | --- |
| C=Cc1cc(NC(C)=O)[nH+]c(N(C)C)n1 | N | 10.215 |
| C=Cc1cc(NC(C)=O)nc(N(C)C)[nH+]1 | N | 10.170 |
| C=Cc1cc(NC(C)=O)nc([NH+](C)C)n1 | N | 9.694 |

**C=Cc1cc(S)nc(O)n1**

| ion formed | atom | proton affinity (eV) |
| --- | --- | --- |
| C=Cc1cc(S)nc(O)[nH+]1 | N | 9.606 |
| C=Cc1cc(S)[nH+]c(O)n1 | N | 9.465 |
| C=Cc1cc([SH2+])nc(O)n1 | S | 7.874 |
| C=Cc1cc(S)nc([OH2+])n1 | O | 7.736 |

**C=Cc1cc(SC)nc(N)n1**

| ion formed | atom | proton affinity (eV) |
| --- | --- | --- |
| C=Cc1cc(SC)nc(N)[nH+]1 | N | 9.907 |
| C=Cc1cc(SC)[nH+]c(N)n1 | N | 9.749 |
| C=Cc1cc(SC)nc([NH3+])n1 | N | 9.047 |
| C=Cc1cc([SH+]C)nc(N)n1 | S | 8.594 |

**C=Cc1nc(Br)cc(C=O)n1**

| ion formed | atom | proton affinity (eV) |
| --- | --- | --- |
| C=Cc1nc(Br)cc(C=O)[nH+]1 | N | 9.241 |
| C=Cc1nc(C=O)cc(Br)[nH+]1 | N | 9.052 |
| C=Cc1nc(Br)cc(C=[OH+])n1 | O | 8.333 |

**C=Cc1nc(C(C)C)cc(N(C)C)n1**

| ion formed | atom | proton affinity (eV) |
| --- | --- | --- |
| C=Cc1nc(N(C)C)cc(C(C)C)[nH+]1 | N | 10.417 |
| C=Cc1nc(C(C)C)cc(N(C)C)[nH+]1 | N | 10.041 |
| C=Cc1nc(C(C)C)cc([NH+](C)C)n1 | N | 9.485 |